**Computed conformers (isolated molecules, atoms numbered as in the SMILES, hydrogens last, from a machine-learned potential, ±0.004 eV)**

C#C[C@@]12C[C@@H]1C[C@](C=O)(/N=C/c1nnsn1)C[C@](Br)(CC)C2:

conformer  shape                                                                            ΔE (eV)
1          C6-C7-C8-O9 -7°; C6-C7-N10-C11 84°; N10-C11-C12-N13 180°; C17-C18-C20-C21 53°    0.000
2          C6-C7-C8-O9 -19°; C6-C7-N10-C11 82°; N10-C11-C12-N13 -2°; C17-C18-C20-C21 51°    0.077
3          C6-C7-C8-O9 -105°; C6-C7-N10-C11 59°; N10-C11-C12-N13 3°; C17-C18-C20-C21 177°   0.079
4          C6-C7-C8-O9 -138°; C6-C7-N10-C11 177°; N10-C11-C12-N13 1°; C17-C18-C20-C21 177°  0.167
5          C6-C7-C8-O9 -140°; C6-C7-N10-C11 177°; N10-C11-C12-N13 2°; C17-C18-C20-C21 -69°  0.182

C#C[C@@]12C[C@@H]1CCCC[C@@H]2NC(C)=O:

conformer  shape                                       ΔE (eV)
1          C9-C10-N11-C12 80°; C10-N11-C12-C13 175°    0.000
2          C9-C10-N11-C12 148°; C10-N11-C12-C13 -176°  0.004
3          C9-C10-N11-C12 155°; C10-N11-C12-C13 -9°    0.041
4          C9-C10-N11-C12 78°; C10-N11-C12-C13 175°    0.058

C#C[C@@]12C[C@H]1CCCC[C@@H]2NC(C)=O:

conformer  shape                                       ΔE (eV)
1          C9-C10-N11-C12 156°; C10-N11-C12-C13 -177°  0.000
2          C9-C10-N11-C12 161°; C10-N11-C12-C13 -179°  0.022
3          C9-C10-N11-C12 158°; C10-N11-C12-C13 -5°    0.042
4          C9-C10-N11-C12 80°; C10-N11-C12-C13 -178°   0.080
5          C9-C10-N11-C12 -56°; C10-N11-C12-C13 177°   0.083